# Calculated vibrations (isolated molecules, harmonic)

## NNCC(=O)N(B(O)O)c1nc(C=O)c(C(=O)O)o1, C7H9BN4O7

Harmonic vibrations (cm^-1): 26, 48, 54, 59, 78, 86, 103, 122, 138, 167, 176, 193, 224, 237, 284, 340, 342, 370, 375, 399, 410, 456, 478, 487, 544, 573, 579, 641, 662, 669, 693, 698, 750, 767, 776, 782, 816, 843, 905, 937, 956, 1005, 1016, 1052, 1098, 1103, 1106, 1143, 1179, 1215, 1239, 1252, 1308, 1325, 1332, 1352, 1386, 1389, 1419, 1438, 1450, 1522, 1529, 1627, 1641, 1666, 1747, 1757, 1803, 3031, 3069, 3126, 3474, 3492, 3592, 3700, 3714, 3766
Zero-point energy: 522 kJ/mol
Entropy at 298.15 K (vibrations below 60 cm^-1 counted as 60): 577.7 J/(mol K)
Rotational constants (GHz): 0.494, 0.263, 0.195

## NNC[C@@](CBr)(OC(=O)c1nnno1)[C@@H](Cl)/C=N/O, C7H10BrClN6O4

Harmonic vibrations (cm^-1): 22, 34, 39, 53, 59, 61, 71, 96, 124, 137, 161, 188, 196, 199, 225, 248, 271, 288, 296, 302, 345, 386, 408, 440, 464, 488, 516, 605, 625, 644, 694, 705, 720, 783, 806, 829, 833, 872, 877, 914, 968, 968, 992, 996, 1045, 1051, 1072, 1087, 1098, 1145, 1176, 1214, 1236, 1244, 1255, 1270, 1286, 1308, 1322, 1350, 1390, 1406, 1420, 1446, 1484, 1501, 1517, 1571, 1678, 1692, 1817, 3016, 3127, 3131, 3135, 3146, 3203, 3464, 3499, 3584, 3836
Zero-point energy: 533 kJ/mol
Entropy at 298.15 K (vibrations below 60 cm^-1 counted as 60): 618.4 J/(mol K)
Rotational constants (GHz): 0.350, 0.181, 0.161

## NNC[C@@](CBr)(OC(=O)c1nnno1)[C@H](Cl)/C=N\O, C7H10BrClN6O4

Harmonic vibrations (cm^-1): 23, 29, 37, 54, 63, 81, 88, 91, 117, 141, 151, 184, 187, 205, 226, 254, 262, 303, 320, 350, 375, 395, 416, 440, 487, 502, 568, 590, 644, 654, 692, 706, 711, 800, 804, 813, 837, 854, 871, 899, 918, 928, 967, 981, 1029, 1048, 1078, 1082, 1123, 1143, 1158, 1210, 1246, 1254, 1276, 1280, 1315, 1330, 1338, 1359, 1382, 1395, 1407, 1416, 1461, 1496, 1513, 1583, 1687, 1698, 1814, 3026, 3130, 3131, 3163, 3204, 3207, 3450, 3546, 3558, 3836
Zero-point energy: 535 kJ/mol
Entropy at 298.15 K (vibrations below 60 cm^-1 counted as 60): 611.9 J/(mol K)
Rotational constants (GHz): 0.317, 0.210, 0.162

## NNC[C@@H](CS)N1CO[C@@H]2SC[C@@H](/C=N/O)[C@H]2C1, C10H20N4O2S2

Harmonic vibrations (cm^-1): 30, 39, 48, 71, 91, 99, 104, 122, 149, 181, 204, 217, 250, 257, 274, 319, 333, 350, 370, 387, 393, 395, 421, 436, 468, 491, 512, 533, 550, 580, 667, 684, 717, 783, 785, 812, 821, 877, 898, 901, 931, 938, 943, 960, 974, 981, 982, 1007, 1023, 1059, 1062, 1068, 1100, 1107, 1116, 1145, 1166, 1168, 1197, 1201, 1220, 1235, 1258, 1281, 1284, 1293, 1295, 1307, 1321, 1325, 1350, 1362, 1379, 1381, 1390, 1396, 1411, 1416, 1419, 1449, 1473, 1484, 1496, 1496, 1506, 1511, 1690, 1707, 2698, 2967, 3014, 3020, 3028, 3035, 3048, 3056, 3064, 3066, 3074, 3103, 3110, 3123, 3134, 3150, 3416, 3530, 3551, 3843
Zero-point energy: 837 kJ/mol
Entropy at 298.15 K (vibrations below 60 cm^-1 counted as 60): 584.6 J/(mol K)
Rotational constants (GHz): 0.595, 0.186, 0.169

## NNC[C@@H](CS)N1CO[C@@H]2SC[C@H](/C=N/O)[C@H]2C1, C10H20N4O2S2

Harmonic vibrations (cm^-1): 30, 38, 41, 59, 79, 89, 110, 127, 163, 164, 177, 193, 200, 231, 250, 281, 304, 331, 340, 374, 387, 400, 407, 415, 458, 471, 478, 530, 542, 564, 629, 677, 747, 755, 784, 826, 831, 850, 897, 916, 945, 948, 962, 967, 991, 1014, 1026, 1043, 1060, 1076, 1090, 1099, 1127, 1132, 1148, 1157, 1176, 1178, 1187, 1209, 1236, 1241, 1248, 1259, 1282, 1284, 1296, 1315, 1317, 1329, 1343, 1354, 1358, 1361, 1390, 1403, 1407, 1418, 1441, 1451, 1477, 1491, 1497, 1502, 1515, 1516, 1680, 1702, 2699, 2904, 2930, 2970, 2990, 3012, 3040, 3051, 3058, 3061, 3066, 3104, 3107, 3116, 3118, 3131, 3410, 3533, 3549, 3843
Zero-point energy: 834 kJ/mol
Entropy at 298.15 K (vibrations below 60 cm^-1 counted as 60): 597.3 J/(mol K)
Rotational constants (GHz): 0.425, 0.199, 0.166

## NNC[C@@H](CS)N1CO[C@@H]2SC[C@H](/C=N\O)[C@@H]2C1, C10H20N4O2S2

Harmonic vibrations (cm^-1): 16, 36, 58, 62, 74, 99, 114, 141, 152, 171, 191, 204, 221, 240, 259, 265, 286, 344, 380, 400, 417, 428, 436, 446, 459, 471, 546, 552, 601, 644, 703, 725, 748, 773, 779, 800, 802, 823, 880, 895, 907, 913, 936, 952, 961, 990, 1000, 1020, 1029, 1063, 1089, 1096, 1101, 1121, 1141, 1147, 1165, 1173, 1179, 1217, 1225, 1234, 1252, 1275, 1278, 1285, 1290, 1310, 1325, 1330, 1340, 1343, 1351, 1361, 1376, 1390, 1394, 1413, 1418, 1448, 1477, 1484, 1493, 1502, 1515, 1537, 1669, 1705, 2700, 2980, 2992, 3000, 3029, 3046, 3056, 3057, 3065, 3076, 3088, 3106, 3109, 3121, 3126, 3176, 3447, 3467, 3583, 3844
Zero-point energy: 837 kJ/mol
Entropy at 298.15 K (vibrations below 60 cm^-1 counted as 60): 587.3 J/(mol K)
Rotational constants (GHz): 0.453, 0.245, 0.215